# Reaction enthalpies from bond strengths (computed, gas phase, 298.15 K, bond dissociation enthalpies in kJ/mol, from a machine-learned potential, ±3 kJ/mol)

COCOC(=O)C=Cc1ccncc1 + Cl -> O=C(C=Cc1ccncc1)OCOCCl + [H][H]; broken C-H in COCOC(=O)C=Cc1ccncc1 410.3, Cl-H in Cl 431.1; formed C-Cl in O=C(C=Cc1ccncc1)OCOCCl 352.5, H-H in [H][H] 435.4; ΔH 841.4 - 787.9 = 53.5 kJ/mol